## Molecules in contact, computed (isolated molecules, best geometry found, against the relaxed molecules far apart, from a machine-learned potential, ±0.4 kJ/mol)

pair: energy gained on contact (kJ/mol); closest contact
- CN(C=O)CS with O=c1cccc[nH]1: 55.2; O···H 1.85 Å